Computed geometry (isolated molecules, Å, at the energy minimum)

28
C11H13F2NO
O 0.37 -2.46 -1.27
C 3.69 -0.45 0.00
C -1.88 -0.04 -1.86
H -2.87 0.15 2.72
C -2.46 0.16 0.59
C -1.42 -0.33 -0.43
H -1.97 1.03 -2.03
H 4.48 0.28 0.11
H -1.93 -1.24 2.16
C -0.06 0.28 -0.21
C 1.19 -1.90 -0.57
H -3.40 -0.32 0.34
C 1.14 -0.45 -0.25
C 1.29 2.23 0.25
H 1.38 3.29 0.44
F 3.88 -1.16 -1.14
F 3.77 -1.34 1.03
H -2.63 1.23 0.48
C -2.08 -0.16 2.03
H -1.34 -1.41 -0.32
H -1.18 -0.45 -2.58
H -1.16 0.34 2.33
H -2.86 -0.50 -2.04
C 2.34 0.23 -0.00
C 0.05 1.65 0.04
H -0.83 2.27 0.09
H 2.03 -2.46 -0.14
N 2.44 1.54 0.24

Structure: CC[C@@H](C)c1ccnc(C(F)F)c1C=O